Interaction energies (computed, gas phase, molecules kept rigid in the shapes that they have in contact, zero with the same shapes far apart, machine-learned potential, ±0.4 kJ/mol)

CC(N)(O)O and ethylene (C=C), H···C:

distance (Å)	energy (kJ/mol)
2.07	-7.7
2.27	-14.4
2.47	-16.0
2.67	-15.2
2.87	-13.3
3.17	-10.1
3.47	-7.4
3.97	-4.2
4.47	-2.4
5.47	-0.8
6.47	-0.3
8.47	-0.1

O=C(CCl)NO and thiophene (c1ccsc1), H···S:

distance (Å)	energy (kJ/mol)
2.42	-11.0
2.62	-19.9
2.82	-22.0
3.02	-20.9
3.22	-18.5
3.52	-14.4
3.82	-10.9
4.32	-6.6
4.82	-4.0
5.82	-1.6
6.82	-0.8
8.82	-0.2

glyoxal (O=CC=O) and acetamide (CC(N)=O), C···O:

distance (Å)	energy (kJ/mol)
2.26	-16.3
2.46	-27.7
2.66	-30.3
2.86	-28.8
3.06	-25.5
3.36	-20.0
3.66	-15.2
4.16	-9.6
4.66	-6.2
5.66	-2.7
6.66	-1.3
8.66	-0.5